Conformers of O=S(=O)(CO)c1cccc(/C=N\O)c1 (calculated, isolated molecules, atoms numbered as in the SMILES, hydrogens last, ±0.004 eV):

conformer,shape,ΔE (eV)
1,O1-S2-C4-O5 45°; S2-C4-O5-H17 -55°; O1-S2-C6-C7 157°; C9-C10-C11-N12 0°; C11-N12-O13-H22 -180°,0.000
2,O1-S2-C4-O5 -44°; S2-C4-O5-H17 54°; O1-S2-C6-C7 25°; C9-C10-C11-N12 3°; C11-N12-O13-H22 180°,0.001
3,O1-S2-C4-O5 -176°; S2-C4-O5-H17 55°; O1-S2-C6-C7 152°; C9-C10-C11-N12 179°; C11-N12-O13-H22 179°,0.004